# Conformers of COc1cccc(NCN(C)C)c1, calculated (isolated molecules, atoms numbered as in the SMILES, hydrogens last, machine-learned potential, ±0.004 eV)

| conformer | shape | relative energy (eV) |
| --- | --- | --- |
| 1 | C1-O2-C3-C4 -180°; C6-C7-N8-C9 -153°; C7-N8-C9-N10 -84°; N8-C9-N10-C11 174° | 0.000 |
| 2 | C1-O2-C3-C4 -3°; C6-C7-N8-C9 -158°; C7-N8-C9-N10 -83°; N8-C9-N10-C11 -64° | 0.010 |
| 3 | C1-O2-C3-C4 -2°; C6-C7-N8-C9 -25°; C7-N8-C9-N10 84°; N8-C9-N10-C11 -174° | 0.019 |
| 4 | C1-O2-C3-C4 -1°; C6-C7-N8-C9 -12°; C7-N8-C9-N10 -62°; N8-C9-N10-C11 176° | 0.040 |
| 5 | C1-O2-C3-C4 0°; C6-C7-N8-C9 17°; C7-N8-C9-N10 59°; N8-C9-N10-C11 -176° | 0.040 |